Distorted molecules, calculated positions (Å) and forces (meV/Å, ±9). Atoms in the order of the SMILES, hydrogens last

## C1=C[C@@H](c2ccccc2)CCC1

Energy above the relaxed shape: 532 meV

{"atoms": ["C", "C", "C", "C", "C", "C", "C", "C", "C", "C", "C", "C", "H", "H", "H", "H", "H", "H", "H", "H", "H", "H", "H", "H", "H", "H"],
 "positions": [[0.513, -2.626, 0.234], [0.596, -1.423, 0.729], [-0.362, -0.263, 0.64], [0.311, 1.013, 0.354], [1.146, 1.146, -0.746], [1.818, 2.36, -1.021], [1.564, 3.434, -0.235], [0.727, 3.352, 0.899], [0.047, 2.129, 1.159], [-1.435, -0.632, -0.437], [-1.978, -2.062, -0.278], [-0.774, -3.042, -0.493], [1.275, -3.371, 0.335], [1.535, -1.154, 1.274], [-0.873, -0.136, 1.585], [1.392, 0.269, -1.344], [2.475, 2.435, -1.862], [2.023, 4.416, -0.42], [0.511, 4.196, 1.499], [-0.553, 2.026, 2.0], [-0.928, -0.491, -1.418], [-2.2, 0.091, -0.388], [-2.32, -2.211, 0.698], [-2.745, -2.248, -1.013], [-1.103, -4.047, -0.167], [-0.588, -3.153, -1.555]],
 "forces": [[-2420.0, -1220.0, -1318.0], [2324.0, 2219.0, 1876.0], [-1199.0, -1928.0, -764.0], [-8.0, 984.0, -304.0], [1145.0, 270.0, -261.0], [-882.0, -1714.0, -251.0], [-202.0, 2198.0, 1694.0], [-704.0, -2041.0, -1114.0], [2324.0, 1129.0, -1598.0], [1296.0, -203.0, -126.0], [2736.0, 445.0, -1427.0], [-554.0, -431.0, 426.0], [376.0, -77.0, 112.0], [-710.0, -296.0, -408.0], [-161.0, -189.0, 432.0], [-212.0, 173.0, 81.0], [245.0, -14.0, -301.0], [-72.0, -591.0, -86.0], [39.0, 708.0, 443.0], [-1115.0, -98.0, 1343.0], [-432.0, -324.0, 425.0], [-1088.0, 872.0, 5.0], [-877.0, -132.0, 1506.0], [-323.0, -167.0, -61.0], [324.0, 344.0, 1.0], [148.0, 85.0, -325.0]]}

## CN(/C=C/OC(F)(F)F)CP(C)C

Energy above the relaxed shape: 5560 meV

{"atoms": ["C", "N", "C", "C", "O", "C", "F", "F", "F", "C", "P", "C", "C", "H", "H", "H", "H", "H", "H", "H", "H", "H", "H", "H", "H", "H"],
 "positions": [[-1.203, 0.941, 1.511], [-0.769, 0.866, 0.292], [0.47, 0.904, -0.025], [1.306, 1.289, 1.034], [2.76, 1.44, 0.608], [3.2, 2.62, 0.551], [3.245, 3.293, 1.79], [4.431, 2.798, 0.282], [2.57, 3.497, -0.142], [-1.568, -0.255, -0.782], [-1.435, -1.935, -0.065], [0.274, -2.371, -0.772], [-2.33, -2.709, -1.399], [-0.797, 0.28, 2.348], [-0.892, 1.959, 1.998], [-2.412, 0.838, 1.712], [0.788, 0.781, -0.936], [1.218, 1.479, 1.998], [-1.08, -0.091, -1.623], [-2.421, 0.005, -0.453], [0.472, -3.413, -0.641], [1.101, -1.799, -0.049], [0.514, -1.937, -1.63], [-3.335, -2.523, -1.248], [-2.21, -3.784, -1.462], [-1.803, -2.319, -2.364]],
 "forces": [[-3993.0, 1740.0, 8570.0], [-4034.0, -3747.0, -7585.0], [3686.0, 2713.0, 8087.0], [2735.0, -1190.0, -7287.0], [-2170.0, -2943.0, 149.0], [738.0, 4502.0, 3999.0], [-1509.0, -836.0, 1533.0], [3655.0, -1994.0, -2446.0], [-2523.0, 946.0, -2653.0], [5205.0, -828.0, 6032.0], [2453.0, -479.0, -7.0], [829.0, 1066.0, 6969.0], [2463.0, -306.0, -2360.0], [40.0, -174.0, -1309.0], [-763.0, -1156.0, -1045.0], [2921.0, 378.0, -1103.0], [1720.0, -694.0, -4733.0], [-750.0, 671.0, 3919.0], [1222.0, 954.0, -4211.0], [-6724.0, 2337.0, 366.0], [121.0, -565.0, -381.0], [-2034.0, -1565.0, -1385.0], [459.0, 1258.0, -4256.0], [-2205.0, 635.0, -512.0], [163.0, -212.0, 401.0], [-1702.0, -510.0, 1250.0]]}

## COCC(=O)SCC(C)(C)C

Energy above the relaxed shape: 536 meV

{"atoms": ["C", "O", "C", "C", "O", "S", "C", "C", "C", "C", "C", "H", "H", "H", "H", "H", "H", "H", "H", "H", "H", "H", "H", "H", "H", "H", "H"],
 "positions": [[-1.78, -2.576, 1.88], [-0.576, -2.365, 2.669], [-0.475, -1.061, 3.114], [0.07, -0.121, 2.071], [0.028, 1.108, 2.197], [0.911, -0.938, 0.69], [1.478, 0.533, -0.237], [0.556, 0.905, -1.491], [-0.86, 1.238, -1.046], [1.204, 2.133, -2.084], [0.614, -0.255, -2.459], [-1.79, -3.574, 1.57], [-1.851, -1.903, 1.042], [-2.714, -2.423, 2.577], [-1.386, -0.614, 3.443], [0.259, -1.044, 3.936], [1.48, 1.336, 0.495], [2.482, 0.298, -0.581], [-1.407, 1.505, -1.886], [-1.306, 0.338, -0.6], [-0.846, 2.012, -0.273], [1.214, 2.939, -1.429], [0.64, 2.46, -2.995], [2.262, 1.907, -2.424], [1.592, -0.545, -2.759], [0.137, -1.168, -2.002], [0.027, 0.0, -3.349]],
 "forces": [[-1073.0, 1420.0, 2858.0], [-1158.0, -709.0, -814.0], [1182.0, 199.0, 6.0], [874.0, 2263.0, -763.0], [-104.0, -2189.0, -135.0], [-239.0, 434.0, 396.0], [-1276.0, -205.0, -493.0], [1499.0, -324.0, 1611.0], [1238.0, -1202.0, 1675.0], [690.0, -1147.0, -2777.0], [-2027.0, -751.0, 308.0], [213.0, -1393.0, -509.0], [114.0, 278.0, -292.0], [1622.0, -146.0, -1264.0], [-898.0, 74.0, 444.0], [-322.0, -6.0, -192.0], [131.0, 172.0, -36.0], [49.0, 63.0, 27.0], [-1232.0, 708.0, -1410.0], [-65.0, 232.0, -96.0], [-113.0, 9.0, -293.0], [98.0, 1433.0, 1336.0], [435.0, -263.0, 616.0], [-1103.0, 310.0, 416.0], [960.0, 46.0, -201.0], [368.0, 836.0, -412.0], [134.0, -143.0, -8.0]]}

## C=C[C@@H]1CC[C@@H](C(C)(C)C)C1=O

Energy above the relaxed shape: 4813 meV

{"atoms": ["C", "C", "C", "C", "C", "C", "C", "C", "C", "C", "C", "O", "H", "H", "H", "H", "H", "H", "H", "H", "H", "H", "H", "H", "H", "H", "H", "H", "H", "H"],
 "positions": [[1.75, 3.653, -1.541], [0.78, 2.814, -1.636], [0.25, 1.961, -0.565], [0.871, 1.759, 0.917], [0.202, 0.439, 1.444], [0.359, -0.498, 0.182], [-0.611, -1.798, 0.18], [-0.169, -2.676, -0.881], [-2.028, -1.398, 0.035], [-0.482, -2.322, 1.515], [0.105, 0.39, -1.026], [-0.289, 0.131, -2.151], [2.272, 4.297, -2.12], [2.241, 3.837, -0.347], [0.557, 2.617, -2.671], [-0.757, 2.291, -0.448], [0.597, 2.602, 1.4], [1.867, 1.737, 0.657], [-0.765, 0.556, 1.613], [0.845, 0.147, 2.226], [1.336, -0.887, 0.092], [-0.83, -3.671, -0.743], [-0.231, -2.139, -1.761], [0.668, -3.014, -0.742], [-2.356, -0.668, 0.822], [-2.219, -0.863, -0.975], [-2.764, -2.26, 0.186], [-0.955, -3.267, 1.703], [-0.815, -1.652, 2.428], [0.784, -2.737, 1.831]],
 "forces": [[2666.0, 1114.0, 7468.0], [251.0, -1380.0, -1273.0], [-198.0, -2982.0, 958.0], [-2939.0, -1369.0, -3862.0], [5697.0, 533.0, -4124.0], [-2518.0, -305.0, 89.0], [1033.0, 3460.0, 901.0], [-9306.0, -1199.0, 28.0], [-3005.0, 1370.0, -983.0], [3821.0, -1839.0, 5414.0], [-685.0, 2710.0, -523.0], [694.0, -443.0, 1188.0], [890.0, 1387.0, -2606.0], [-1508.0, -542.0, -3241.0], [-1134.0, -449.0, -161.0], [-1186.0, -81.0, 294.0], [-403.0, 2530.0, 2162.0], [2535.0, -500.0, 545.0], [-4079.0, 654.0, 1348.0], [-43.0, -849.0, 1244.0], [1314.0, -327.0, 111.0], [949.0, 2114.0, -1167.0], [-495.0, 308.0, -2249.0], [9316.0, -3187.0, 1481.0], [460.0, -486.0, -580.0], [111.0, -1158.0, 1518.0], [1141.0, 913.0, -565.0], [-707.0, -536.0, -303.0], [761.0, -1054.0, -2089.0], [-3435.0, 1596.0, -1022.0]]}

## OB(O)CSSCC(F)(F)F

Energy above the relaxed shape: 1652 meV

{"atoms": ["O", "B", "O", "C", "S", "S", "C", "C", "F", "F", "F", "H", "H", "H", "H", "H", "H"],
 "positions": [[-2.115, -1.953, -2.579], [-2.311, -1.335, -1.487], [-3.542, -1.753, -1.089], [-1.485, -0.254, -0.657], [0.294, -0.496, -0.898], [1.092, 1.341, -0.555], [1.447, 1.312, 1.219], [2.8, 0.731, 1.553], [2.924, -0.534, 1.155], [2.989, 0.755, 2.881], [3.79, 1.431, 0.997], [-0.98, -1.533, -2.884], [-3.826, -1.371, -0.261], [-1.722, -0.267, 0.408], [-1.738, 0.735, -1.046], [1.438, 2.345, 1.566], [0.682, 0.751, 1.747]],
 "forces": [[8162.0, 615.0, -5815.0], [-2123.0, 1146.0, 3522.0], [-1123.0, 517.0, 1692.0], [194.0, -37.0, -276.0], [-59.0, -83.0, -58.0], [33.0, 62.0, -36.0], [9.0, -5.0, -6.0], [1.0, 15.0, 40.0], [2.0, -20.0, -13.0], [-5.0, 4.0, -31.0], [-4.0, -2.0, 3.0], [-4859.0, -2071.0, 933.0], [-181.0, -31.0, 110.0], [-33.0, -72.0, -60.0], [0.0, -16.0, 2.0], [-9.0, -22.0, -18.0], [-7.0, -1.0, 11.0]]}

## CP(C)C(=O)CC(=O)C(C)(C)C

Energy above the relaxed shape: 242 meV

{"atoms": ["C", "P", "C", "C", "O", "C", "C", "O", "C", "C", "C", "C", "H", "H", "H", "H", "H", "H", "H", "H", "H", "H", "H", "H", "H", "H", "H", "H", "H"],
 "positions": [[1.763, -2.525, -0.963], [1.812, -0.724, -1.318], [3.609, -0.383, -1.35], [1.447, -0.021, 0.358], [2.04, 0.959, 0.762], [0.31, -0.637, 1.167], [-1.023, -0.537, 0.432], [-1.452, -1.506, -0.155], [-1.762, 0.803, 0.396], [-1.309, 1.523, -0.883], [-1.447, 1.676, 1.609], [-3.281, 0.481, 0.249], [0.731, -2.828, -0.796], [2.378, -2.803, -0.107], [2.132, -3.05, -1.844], [4.026, -0.783, -2.273], [4.125, -0.821, -0.497], [3.758, 0.694, -1.337], [0.284, -0.127, 2.127], [0.507, -1.698, 1.31], [-0.245, 1.758, -0.862], [-1.511, 0.911, -1.761], [-1.859, 2.46, -0.975], [-0.394, 1.956, 1.648], [-1.71, 1.173, 2.542], [-2.035, 2.592, 1.55], [-3.797, 1.477, 0.229], [-3.615, 0.022, 1.216], [-3.5, -0.092, -0.54]],
 "forces": [[14.0, -6.0, -8.0], [-11.0, 1.0, -10.0], [13.0, -17.0, -17.0], [14.0, 13.0, 6.0], [-14.0, -4.0, -6.0], [0.0, -13.0, 36.0], [68.0, 102.0, 25.0], [-4.0, -45.0, -24.0], [-382.0, -479.0, -545.0], [104.0, 24.0, 12.0], [-326.0, -106.0, -27.0], [950.0, 3402.0, 4747.0], [-4.0, -3.0, 4.0], [-8.0, 3.0, 0.0], [-2.0, 5.0, 3.0], [-8.0, 12.0, 12.0], [2.0, -1.0, 7.0], [3.0, 3.0, 0.0], [0.0, -16.0, -18.0], [7.0, 4.0, 1.0], [-8.0, 13.0, -19.0], [10.0, -1.0, -11.0], [-2.0, -1.0, 4.0], [-18.0, -30.0, -45.0], [10.0, 23.0, -5.0], [1.0, 22.0, 8.0], [237.0, -877.0, -312.0], [112.0, 55.0, -942.0], [-755.0, -2081.0, -2874.0]]}

## CO/N=C/C=C/Br

Energy above the relaxed shape: 2482 meV

{"atoms": ["C", "O", "N", "C", "C", "C", "Br", "H", "H", "H", "H", "H", "H"],
 "positions": [[2.757, -0.39, -0.894], [1.405, -0.005, -1.291], [0.726, -0.169, -0.102], [-0.588, 0.044, -0.095], [-1.367, 0.032, 1.052], [-2.671, 0.523, 0.759], [-4.033, 0.243, 2.366], [3.172, -0.266, -1.869], [2.748, -1.541, -0.681], [3.117, 0.158, -0.238], [-0.859, 0.529, -1.151], [-0.9, -0.251, 2.067], [-3.26, 0.869, -0.043]],
 "forces": [[-4326.0, -7227.0, -7603.0], [-325.0, -97.0, 1676.0], [-2208.0, -459.0, 1845.0], [4533.0, 1756.0, -5326.0], [-3442.0, 1272.0, 494.0], [1394.0, -2440.0, 5299.0], [1468.0, 526.0, -1751.0], [1320.0, 61.0, -347.0], [147.0, 2315.0, 28.0], [3143.0, 4945.0, 6213.0], [-519.0, -1218.0, 2320.0], [-1348.0, 404.0, -1801.0], [162.0, 161.0, -1047.0]]}

## COC(O)(CB(O)O)OC

Energy above the relaxed shape: 3562 meV

{"atoms": ["C", "O", "C", "O", "C", "B", "O", "O", "O", "C", "H", "H", "H", "H", "H", "H", "H", "H", "H", "H", "H"],
 "positions": [[1.127, -0.138, 1.614], [0.115, -0.715, 0.899], [-0.48, 0.032, -0.174], [-1.317, -1.011, -0.618], [0.359, 0.744, -0.996], [1.234, -0.012, -1.891], [1.011, -1.19, -2.472], [2.478, 0.503, -2.115], [-1.317, 0.969, 0.698], [-2.23, 0.181, 1.617], [1.604, -0.638, 2.405], [0.654, 0.855, 2.049], [1.938, 0.498, 1.125], [-1.403, -1.739, -0.122], [-0.336, 1.21, -1.782], [0.818, 1.681, -0.446], [0.209, -1.453, -2.171], [3.132, -0.119, -2.592], [-2.965, -0.265, 1.095], [-2.788, 0.94, 2.066], [-1.732, -0.421, 2.231]],
 "forces": [[-49.0, 6629.0, 470.0], [2180.0, -1919.0, -1073.0], [-5156.0, -3461.0, 8884.0], [316.0, 5563.0, -6084.0], [-771.0, 5812.0, -1808.0], [4470.0, -905.0, -1398.0], [2380.0, 382.0, -1358.0], [2124.0, -730.0, -963.0], [-514.0, -1536.0, -1094.0], [1340.0, 4574.0, -2918.0], [-95.0, -1515.0, 649.0], [508.0, -1801.0, 261.0], [-529.0, -1786.0, -702.0], [342.0, -3449.0, 3503.0], [584.0, -165.0, 970.0], [-842.0, -2177.0, -1076.0], [-4026.0, -2001.0, 1055.0], [-2036.0, 1501.0, 1047.0], [-1988.0, -2188.0, -2258.0], [-264.0, 1388.0, 1408.0], [2027.0, -2221.0, 2485.0]]}